Electron affinities of radicals (calculated, isolated molecules, 298.15 K, machine-learned potential, ±0.5 kcal/mol):

{"radical": "[CH2]C(=O)OCOCF", "anion": "[CH2-]C(=O)OCOCF", "electron_affinity_kcal_per_mol": 50.6}
{"radical": "C=C(C)C[C](CC=O)C(N)=O", "anion": "C=C(C)C[C-](CC=O)C(N)=O", "electron_affinity_kcal_per_mol": 44.5}
{"radical": "C=C(C)CC([CH]C=O)C(N)=O", "anion": "C=C(C)CC([CH-]C=O)C(N)=O", "electron_affinity_kcal_per_mol": 58.6}
{"radical": "C=C(C)CC(CC=O)C([NH])=O", "anion": "C=C(C)CC(CC=O)C([NH-])=O", "electron_affinity_kcal_per_mol": 73.9}